Enthalpies of homolysis, computed (gas phase, 298.15 K, from a machine-learned potential, ±2 kJ/mol):

O=C(O)c1nc2ccc(C(F)(F)F)cc2[nH]1

bond: radicals formed, enthalpy of homolysis (kJ/mol)
- N-H: O=C(O)C1=Nc2ccc(C(F)(F)F)cc2[N]1 + hydrogen atom ([H]), 450.9
- C-C: O=C(O)c1nc2cc[c]cc2[nH]1 + F[C](F)F, 462.4
- C-C: O=[C]O + FC(F)(F)c1ccc2n[c][nH]c2c1, 463.1
- C-O: O=[C]c1nc2ccc(C(F)(F)F)cc2[nH]1 + hydroxyl radical ([OH]), 472.7
- O-H: [O]C(=O)c1nc2ccc(C(F)(F)F)cc2[nH]1 + hydrogen atom ([H]), 478.7
- C-H: O=C(O)c1nc2c[c]c(C(F)(F)F)cc2[nH]1 + hydrogen atom ([H]), 480.1
- C-H: O=C(O)c1nc2[c]cc(C(F)(F)F)cc2[nH]1 + hydrogen atom ([H]), 483.3
- C-H: O=C(O)c1nc2ccc(C(F)(F)F)[c]c2[nH]1 + hydrogen atom ([H]), 484.2
- C-F: O=C(O)c1nc2ccc([C](F)F)cc2[nH]1 + fluorine atom ([F]), 496.3

CC#Cc1cc(-c2ccc(C)cc2)no1

- C-H: [CH2]C#Cc1cc(-c2ccc(C)cc2)no1 + hydrogen atom ([H]), 370.7
- C-H: [CH2]c1ccc(-c2cc(C#CC)on2)cc1 + hydrogen atom ([H]), 371.0
- C-C: CC#Cc1cc(-c2cc[c]cc2)no1 + methyl radical ([CH3]), 433.7
- C-H: CC#Cc1cc(-c2[c]cc(C)cc2)no1 + hydrogen atom ([H]), 470.0
- C-H: CC#Cc1cc(-c2c[c]c(C)cc2)no1 + hydrogen atom ([H]), 471.0
- C-H: CC#Cc1[c]c(-c2ccc(C)cc2)no1 + hydrogen atom ([H]), 506.5
- C-C: CC#Cc1c[c]no1 + Cc1cc[c]cc1, 518.1
- C-C: methyl radical ([CH3]) + [C]#Cc1cc(-c2ccc(C)cc2)no1, 521.7
- C-C: [C]#CC + Cc1ccc(-c2c[c]on2)cc1, 607.3

ONCOc1cccs1

- C-O: [CH2]NO + [O]c1cccs1, 209.9
- N-O: hydroxyl radical ([OH]) + [NH]COc1cccs1, 266.3
- C-N: [NH]O + [CH2]Oc1cccs1, 301.0
- O-H: [O]NCOc1cccs1 + hydrogen atom ([H]), 325.4
- N-H: O[N]COc1cccs1 + hydrogen atom ([H]), 355.9
- C-H: ON[CH]Oc1cccs1 + hydrogen atom ([H]), 401.9
- C-O: [O]CNO + [c]1cccs1, 428.0
- C-H: ONCOc1c[c]cs1 + hydrogen atom ([H]), 481.6
- C-H: ONCOc1[c]ccs1 + hydrogen atom ([H]), 484.9
- C-H: ONCOc1cc[c]s1 + hydrogen atom ([H]), 489.5

O=C1C(CCO)CCC1c1ccco1

- C-H: O=C1[C](c2ccco2)CCC1CCO + hydrogen atom ([H]), 312.8
- C-C: O=C1[CH]CCC1c1ccco1 + [CH2]CO, 348.4
- C-H: O=C1[C](CCO)CCC1c1ccco1 + hydrogen atom ([H]), 362.8
- C-C: [CH2]C1CCC(c2ccco2)C1=O + [CH2]O, 370.0
- C-H: O=C1C(C[CH]O)CCC1c1ccco1 + hydrogen atom ([H]), 392.2
- C-O: [CH2]CC1CCC(c2ccco2)C1=O + hydroxyl radical ([OH]), 401.1
- C-H: O=C1C([CH]CO)CCC1c1ccco1 + hydrogen atom ([H]), 412.2
- C-H: O=C1C(CCO)[CH]CC1c1ccco1 + hydrogen atom ([H]), 416.5
- C-H: O=C1C(CCO)C[CH]C1c1ccco1 + hydrogen atom ([H]), 418.0
- C-C: O=C1[CH]CCC1CCO + [c]1ccco1, 429.0
- O-H: [O]CCC1CCC(c2ccco2)C1=O + hydrogen atom ([H]), 444.6
- C-H: O=C1C(CCO)CCC1c1cc[c]o1 + hydrogen atom ([H]), 500.9
- C-H: O=C1C(CCO)CCC1c1c[c]co1 + hydrogen atom ([H]), 501.4
- C-H: O=C1C(CCO)CCC1c1[c]cco1 + hydrogen atom ([H]), 502.4